Reaction thermochemistry, calculated (isolated molecules, 298.15 K, machine-learned potential, ±3 kJ/mol)

reaction: type, reaction enthalpy (kJ/mol)
O=[N+]([O-])c1ccc(O)o1 + chlorine (ClCl) -> O=[N+]([O-])c1cc(Cl)c(O)o1 + hydrogen chloride (Cl): chlorination of the aromatic ring, -100
O=[N+]([O-])c1ccc(O)o1 + nitric acid (O[N+](=O)[O-]) -> O=[N+]([O-])c1cc([N+](=O)[O-])c(O)o1 + water (O): nitration of the aromatic ring with nitric acid, -123
O=[N+]([O-])c1ccc(O)o1 + 3 hydrogen ([H][H]) -> Nc1ccc(O)o1 + 2 water (O): reduction of the nitro group with hydrogen, -466
O=[N+]([O-])c1ccc(O)o1 + chlorine (ClCl) -> O=[N+]([O-])c1oc(O)cc1Cl + hydrogen chloride (Cl): chlorination of the aromatic ring, -97
O=[N+]([O-])c1ccc(O)o1 + nitric acid (O[N+](=O)[O-]) -> O=[N+]([O-])c1cc(O)oc1[N+](=O)[O-] + water (O): nitration of the aromatic ring with nitric acid, -67
C[Si](C)(C)C=CC(O)c1ccc(F)cc1 + chlorine (ClCl) -> C[Si](C)(C)C=CC(O)(Cl)c1ccc(F)cc1 + hydrogen chloride (Cl): chlorination of a saturated carbon, -138
C[Si](C)(C)C=CC(O)c1ccc(F)cc1 + methane (C) -> C[Si](C)(C)C=CCO + Cc1ccc(F)cc1: exchange of groups with methane, 25
C[Si](C)(C)C=CC(O)c1ccc(F)cc1 + hydrogen chloride (Cl) -> C[Si](C)(C)C(Cl)CC(O)c1ccc(F)cc1: addition of hydrogen chloride to the C=C bond, -65
C[Si](C)(C)C=CC(O)c1ccc(F)cc1 + water (O) -> C[Si](C)(C)C(O)CC(O)c1ccc(F)cc1: addition of water to the C=C bond, -31
C[Si](C)(C)C=CC(O)c1ccc(F)cc1 + hydrogen chloride (Cl) -> C[Si](C)(C)CC(Cl)C(O)c1ccc(F)cc1: addition of hydrogen chloride to the C=C bond, -70
C[Si](C)(C)C=CC(O)c1ccc(F)cc1 + nitric acid (O[N+](=O)[O-]) -> C[Si](C)(C)C=CC(O)c1ccc(F)cc1[N+](=O)[O-] + water (O): nitration of the aromatic ring with nitric acid, -115
C[Si](C)(C)C=CC(O)c1ccc(F)cc1 + 1,3-butadiene (C=CC=C) -> C[Si](C)(C)C1CC=CCC1C(O)c1ccc(F)cc1: Diels-Alder reaction with 1,3-butadiene, -156
C[Si](C)(C)C=CC(O)c1ccc(F)cc1 + methane (C) -> CC=C[Si](C)(C)C + OCc1ccc(F)cc1: exchange of groups with methane, 28
CN(C)CC=Cc1cccc(S)c1 + hydrogen chloride (Cl) -> CN(C)CC(Cl)Cc1cccc(S)c1: addition of hydrogen chloride to the C=C bond, -59
CN(C)CC=Cc1cccc(S)c1 + hydrogen bromide (Br) -> CN(C)CCC(Br)c1cccc(S)c1: addition of hydrogen bromide to the C=C bond, -66
CN(C)CC=Cc1cccc(S)c1 + hydrogen bromide (Br) -> CN(C)CC(Br)Cc1cccc(S)c1: addition of hydrogen bromide to the C=C bond, -66
CN(C)CC=Cc1cccc(S)c1 + chlorine (ClCl) -> CN(C)CC=Cc1cc(S)cc(Cl)c1 + hydrogen chloride (Cl): chlorination of the aromatic ring, -122
CN(C)CC=Cc1cccc(S)c1 + chlorine (ClCl) -> CN(C)C(Cl)C=Cc1cccc(S)c1 + hydrogen chloride (Cl): chlorination of a saturated carbon, -145
CN(C)CC=Cc1cccc(S)c1 + water (O) -> CN(C)CC(O)Cc1cccc(S)c1: addition of water to the C=C bond, -43
CN(C)CC=Cc1cccc(S)c1 + 1,3-butadiene (C=CC=C) -> CN(C)CC1CC=CCC1c1cccc(S)c1: Diels-Alder reaction with 1,3-butadiene, -157
CN(C)CC=Cc1cccc(S)c1 + methane (C) -> CC=Cc1cccc(S)c1 + trimethylamine (CN(C)C): exchange of groups with methane, 16
OCc1ccc2ccc(O)cc2n1 -> O=Cc1ccc2ccc(O)cc2n1 + hydrogen ([H][H]): loss of hydrogen from the alcohol, 76
OCc1ccc2ccc(O)cc2n1 + chlorine (ClCl) -> Oc1ccc2ccc(C(O)Cl)nc2c1 + hydrogen chloride (Cl): chlorination of a saturated carbon, -139
OCc1ccc2ccc(O)cc2n1 + methane (C) -> methanol (CO) + Cc1ccc2ccc(O)cc2n1: exchange of groups with methane, 30
OCc1ccc2ccc(O)cc2n1 + chlorine (ClCl) -> OCc1nc2cc(O)ccc2cc1Cl + hydrogen chloride (Cl): chlorination of the aromatic ring, -119
OCc1ccc2ccc(O)cc2n1 + chlorine (ClCl) -> OCc1cc(Cl)c2ccc(O)cc2n1 + hydrogen chloride (Cl): chlorination of the aromatic ring, -122
OCc1ccc2ccc(O)cc2n1 + nitric acid (O[N+](=O)[O-]) -> O=[N+]([O-])c1c(O)ccc2ccc(CO)nc12 + water (O): nitration of the aromatic ring with nitric acid, -112
OCc1ccc2ccc(O)cc2n1 + nitric acid (O[N+](=O)[O-]) -> O=[N+]([O-])c1cc2ccc(O)cc2nc1CO + water (O): nitration of the aromatic ring with nitric acid, -107
CN(C)c1cccc(C=O)c1 + nitric acid (O[N+](=O)[O-]) -> CN(C)c1cccc(C=O)c1[N+](=O)[O-] + water (O): nitration of the aromatic ring with nitric acid, -87
CN(C)c1cccc(C=O)c1 + hydrogen cyanide (C#N) -> CN(C)c1cccc(C(O)C#N)c1: addition of hydrogen cyanide to the carbonyl group, -34
CN(C)c1cccc(C=O)c1 + methylamine (CN) -> CN=Cc1cccc(N(C)C)c1 + water (O): imine formation with methylamine, -20
CN(C)c1cccc(C=O)c1 + hydroxylamine (NO) -> CN(C)c1cccc(C=NO)c1 + water (O): oxime formation, -50
CN(C)c1cccc(C=O)c1 + chlorine (ClCl) -> CN(C)c1cc(Cl)cc(C=O)c1 + hydrogen chloride (Cl): chlorination of the aromatic ring, -123
CN(C)c1cccc(C=O)c1 + chlorine (ClCl) -> CN(CCl)c1cccc(C=O)c1 + hydrogen chloride (Cl): chlorination of a saturated carbon, -137
CN(C)c1cccc(C=O)c1 + chlorine (ClCl) -> CN(C)c1cccc(C=O)c1Cl + hydrogen chloride (Cl): chlorination of the aromatic ring, -102
CN(C)c1cccc(C=O)c1 + nitric acid (O[N+](=O)[O-]) -> CN(C)c1cc(C=O)ccc1[N+](=O)[O-] + water (O): nitration of the aromatic ring with nitric acid, -99
FC(F)(F)N1CCC(C2CC2)CC1 + chlorine (ClCl) -> FC(F)(F)N1CCC(C2CC2Cl)CC1 + hydrogen chloride (Cl): chlorination of a saturated carbon, -124
FC(F)(F)N1CCC(C2CC2)CC1 + hydrogen ([H][H]) -> CCCC1CCN(C(F)(F)F)CC1: opening of the three-membered ring with hydrogen, -154
FC(F)(F)N1CCC(C2CC2)CC1 + chlorine (ClCl) -> FC(F)(F)N1CCC(C2(Cl)CC2)CC1 + hydrogen chloride (Cl): chlorination of a saturated carbon, -132
FC(F)(F)N1CCC(C2CC2)CC1 + hydrogen ([H][H]) -> CC(C)C1CCN(C(F)(F)F)CC1: opening of the three-membered ring with hydrogen, -157
CC(C)(C)C(CC(N)=O)=NO + chlorine (ClCl) -> CC(C)(C)C(=NO)C(Cl)C(N)=O + hydrogen chloride (Cl): chlorination of a saturated carbon, -98
CC(C)(C)C(CC(N)=O)=NO + chlorine (ClCl) -> CC(C)(CCl)C(CC(N)=O)=NO + hydrogen chloride (Cl): chlorination of a saturated carbon, -118
CC(C)(C)C(CC(N)=O)=NO + hydrogen ([H][H]) -> CC(C)(C)C(CC(N)=O)NO: hydrogenation of the C=N bond, -42
CC(C)(C)C(CC(N)=O)=NO + methane (C) -> CC(C)(C)C=NO + CCC(N)=O: exchange of groups with methane, 34
CC(C)(C)C(CC(N)=O)=NO + water (O) -> CC(C)(C)C(CC(=O)O)=NO + ammonia (N): hydrolysis of the C(=O)-N bond, 15
CC(C)(C)C(CC(N)=O)=NO + methane (C) -> ethane (CC) + CC(C)C(CC(N)=O)=NO: exchange of groups with methane, 18
C[Si](C)(C)C1CCC(N)C1=O + water (O) -> C[Si](C)(C)C1CCC(N)C1(O)O: hydration of the carbonyl group, -19
C[Si](C)(C)C1CCC(N)C1=O + hydroxylamine (NO) -> C[Si](C)(C)C1CCC(N)C1=NO + water (O): oxime formation, -36
C[Si](C)(C)C1CCC(N)C1=O + hydrogen ([H][H]) -> C[Si](C)(C)C1CCC(N)C1O: hydrogenation of the C=O bond, -50
C[Si](C)(C)C1CCC(N)C1=O + chlorine (ClCl) -> C[Si](C)(C)C1(Cl)CCC(N)C1=O + hydrogen chloride (Cl): chlorination of a saturated carbon, -115
C[Si](C)(C)C1CCC(N)C1=O + chlorine (ClCl) -> C[Si](C)(C)C1C(=O)C(N)CC1Cl + hydrogen chloride (Cl): chlorination of a saturated carbon, -131
C[Si](C)(C)C1CCC(N)C1=O + methylamine (CN) -> CN=C1C(N)CCC1[Si](C)(C)C + water (O): imine formation with methylamine, 7
C[Si](C)(C)C1CCC(N)C1=O + hydrogen cyanide (C#N) -> C[Si](C)(C)C1CCC(N)C1(O)C#N: addition of hydrogen cyanide to the carbonyl group, -48
C[Si](C)(C)C1CCC(N)C1=O + methanol (CO) -> COC1(O)C(N)CCC1[Si](C)(C)C: addition of methanol to the carbonyl group, -26